Calculated proton affinities (isolated molecules, 298.15 K, machine-learned potential, ±0.5 kcal/mol):

**CS(=O)(=O)c1cc(F)n[nH]1**

ion formed	atom	proton affinity (kcal/mol)
CS(=O)(=O)c1cc(F)[nH+][nH]1	N	197.8
CS(=O)(=[OH+])c1cc(F)n[nH]1	O	184.1

**N#CCCCCCC=O**

ion formed	atom	proton affinity (kcal/mol)
N#CCCCCCC=[OH+]	O	204.9
[NH+]#CCCCCCC=O	N	196.1

**C=CC1CCN(O)C1**

ion formed	atom	proton affinity (kcal/mol)
C=CC1CC[NH+](O)C1	N	218.6
C=CC1CCN([OH2+])C1	O	193.0